# Calculated bond dissociation enthalpy by substituent (isolated molecules, 298.15 K, ±2 kJ/mol)

substituent      molecule               product                         bond dissociation enthalpy (kJ/mol)
benzyl           FC(F)(F)CNCCc1ccccc1   FC(F)(F)[CH]NCCc1ccccc1 + [H]   378.8
tert-butyl       CC(C)(C)CNCC(F)(F)F    CC(C)(C)CN[CH]C(F)(F)F + [H]    380.2
isopropyl        CC(C)CNCC(F)(F)F       CC(C)CN[CH]C(F)(F)F + [H]       380.3
methyl           CCNCC(F)(F)F           CCN[CH]C(F)(F)F + [H]           380.8
ethyl            CCCNCC(F)(F)F          CCCN[CH]C(F)(F)F + [H]          381.1
acetyl           CC(=O)CNCC(F)(F)F      CC(=O)CN[CH]C(F)(F)F + [H]      381.3
formyl           O=CCNCC(F)(F)F         O=CCN[CH]C(F)(F)F + [H]         382.7
vinyl            C=CCNCC(F)(F)F         C=CCN[CH]C(F)(F)F + [H]         382.9
phenyl           FC(F)(F)CNCc1ccccc1    FC(F)(F)[CH]NCc1ccccc1 + [H]    384.2
dimethylamino    CN(C)CNCC(F)(F)F       CN(C)CN[CH]C(F)(F)F + [H]       384.5
mercapto         FC(F)(F)CNCS           FC(F)(F)[CH]NCS + [H]           384.9
carboxy          O=C(O)CNCC(F)(F)F      O=C(O)CN[CH]C(F)(F)F + [H]      385.1
methylsulfonyl   CS(=O)(=O)CNCC(F)(F)F  CS(=O)(=O)CN[CH]C(F)(F)F + [H]  385.8
methylthio       CSCNCC(F)(F)F          CSCN[CH]C(F)(F)F + [H]          386.0
trifluoromethyl  FC(F)(F)CNCC(F)(F)F    FC(F)(F)[CH]NCC(F)(F)F + [H]    387.3
hydroxy          OCNCC(F)(F)F           OCN[CH]C(F)(F)F + [H]           388.7
methoxy          COCNCC(F)(F)F          COCN[CH]C(F)(F)F + [H]          388.8
carbamoyl        NC(=O)CNCC(F)(F)F      NC(=O)CN[CH]C(F)(F)F + [H]      391.4
bromo            FC(F)(F)CNCBr          FC(F)(F)[CH]NCBr + [H]          393.4
fluoro           FCNCC(F)(F)F           FCN[CH]C(F)(F)F + [H]           393.8

substituent      molecule                     product                              bond dissociation enthalpy (kJ/mol)
isopropyl        CC(C)COC(=O)NCC(=O)O         CC(C)COC(=O)[N]CC(=O)O + [H]         454.5
carbamoyl        NC(=O)COC(=O)NCC(=O)O        NC(=O)COC(=O)[N]CC(=O)O + [H]        455.4
cyclopropyl      O=C(O)CNC(=O)OCC1CC1         O=C(O)C[N]C(=O)OCC1CC1 + [H]         456.1
vinyl            C=CCOC(=O)NCC(=O)O           C=CCOC(=O)[N]CC(=O)O + [H]           457.2
methylthio       CSCOC(=O)NCC(=O)O            CSCOC(=O)[N]CC(=O)O + [H]            457.9
tert-butyl       CC(C)(C)COC(=O)NCC(=O)O      CC(C)(C)COC(=O)[N]CC(=O)O + [H]      458.0
ethyl            CCCOC(=O)NCC(=O)O            CCCOC(=O)[N]CC(=O)O + [H]            458.3
acetoxy          CC(=O)OCOC(=O)NCC(=O)O       CC(=O)OCOC(=O)[N]CC(=O)O + [H]       459.0
acetyl           CC(=O)COC(=O)NCC(=O)O        CC(=O)COC(=O)[N]CC(=O)O + [H]        460.1
chloro           O=C(O)CNC(=O)OCCl            O=C(O)C[N]C(=O)OCCl + [H]            460.3
bromo            O=C(O)CNC(=O)OCBr            O=C(O)C[N]C(=O)OCBr + [H]            460.5
mercapto         O=C(O)CNC(=O)OCS             O=C(O)C[N]C(=O)OCS + [H]             460.8
methyl           CCOC(=O)NCC(=O)O             CCOC(=O)[N]CC(=O)O + [H]             461.5
hydroxy          O=C(O)CNC(=O)OCO             O=C(O)C[N]C(=O)OCO + [H]             461.9
carboxy          O=C(O)CNC(=O)OCC(=O)O        O=C(O)C[N]C(=O)OCC(=O)O + [H]        462.5
methylsulfonyl   CS(=O)(=O)COC(=O)NCC(=O)O    CS(=O)(=O)COC(=O)[N]CC(=O)O + [H]    463.4
fluoro           O=C(O)CNC(=O)OCF             O=C(O)C[N]C(=O)OCF + [H]             463.6
cyano            N#CCOC(=O)NCC(=O)O           N#CCOC(=O)[N]CC(=O)O + [H]           464.1
methoxycarbonyl  COC(=O)COC(=O)NCC(=O)O       COC(=O)COC(=O)[N]CC(=O)O + [H]       466.0
nitro            O=C(O)CNC(=O)OC[N+](=O)[O-]  O=C(O)C[N]C(=O)OC[N+](=O)[O-] + [H]  472.0

substituent      molecule                    product                             bond dissociation enthalpy (kJ/mol)
dimethylamino    CN(C)c1ccc(Br)[nH]1         CN(C)c1c[c]c(Br)[nH]1 + [H]         502.3
aminomethyl      NCc1ccc(Br)[nH]1            NCc1c[c]c(Br)[nH]1 + [H]            503.6
cyclopropyl      Brc1ccc(C2CC2)[nH]1         Brc1[c]cc(C2CC2)[nH]1 + [H]         503.7
methylthio       CSc1ccc(Br)[nH]1            CSc1c[c]c(Br)[nH]1 + [H]            503.7
ethyl            CCc1ccc(Br)[nH]1            CCc1c[c]c(Br)[nH]1 + [H]            503.9
mercapto         Sc1ccc(Br)[nH]1             Sc1c[c]c(Br)[nH]1 + [H]             503.9
bromo            Brc1ccc(Br)[nH]1            Brc1[c]cc(Br)[nH]1 + [H]            504.4
H                Brc1ccc[nH]1                Brc1[c]cc[nH]1 + [H]                504.4
phenyl           Brc1ccc(-c2ccccc2)[nH]1     Brc1[c]cc(-c2ccccc2)[nH]1 + [H]     504.5
hydroxymethyl    OCc1ccc(Br)[nH]1            OCc1c[c]c(Br)[nH]1 + [H]            504.6
acetyl           CC(=O)c1ccc(Br)[nH]1        CC(=O)c1c[c]c(Br)[nH]1 + [H]        504.7
acetamido        CC(=O)Nc1ccc(Br)[nH]1       CC(=O)Nc1c[c]c(Br)[nH]1 + [H]       504.9
acetoxy          CC(=O)Oc1ccc(Br)[nH]1       CC(=O)Oc1c[c]c(Br)[nH]1 + [H]       505.0
vinyl            C=Cc1ccc(Br)[nH]1           C=Cc1c[c]c(Br)[nH]1 + [H]           505.1
methoxycarbonyl  COC(=O)c1ccc(Br)[nH]1       COC(=O)c1c[c]c(Br)[nH]1 + [H]       505.2
formyl           O=Cc1ccc(Br)[nH]1           O=Cc1c[c]c(Br)[nH]1 + [H]           505.5
carboxy          O=C(O)c1ccc(Br)[nH]1        O=C(O)c1c[c]c(Br)[nH]1 + [H]        505.7
methylsulfonyl   CS(=O)(=O)c1ccc(Br)[nH]1    CS(=O)(=O)c1c[c]c(Br)[nH]1 + [H]    505.8
trifluoromethyl  FC(F)(F)c1ccc(Br)[nH]1      FC(F)(F)c1c[c]c(Br)[nH]1 + [H]      506.8
nitro            O=[N+]([O-])c1ccc(Br)[nH]1  O=[N+]([O-])c1c[c]c(Br)[nH]1 + [H]  507.1